Reaction thermochemistry, computed (gas phase, 298.15 K, ±2 kJ/mol):

reaction	type	heat of reaction (kJ/mol)
CN(C)CC=CF + C=CC=C = CN(C)CC1CC=CCC1F	Diels-Alder reaction with 1,3-butadiene	-179
CN(C)CC=CF + ClCl = CN(C)C(Cl)C=CF + Cl	chlorination of a saturated carbon	-143
CN(C)CC=CF + BrBr = CN(C)CC(Br)C(F)Br	addition of bromine to the C=C bond	-109
CN(C)CC=CF + O = CN(C)CC(O)CF	addition of water to the C=C bond	-51
C=C(C)CC=N + Cl = CC(C)(Cl)CC=N	addition of hydrogen chloride to the C=C bond	-74
C=C(C)CC=N + C = C=C(C)CC + C=N	exchange of groups with methane	35
C=C(C)CC=N + [H][H] = C=C(C)CCN	hydrogenation of the C=N bond	-94
C=C(C)CC=N + Br = CC(C)(Br)CC=N	addition of hydrogen bromide to the C=C bond	-80